Relaxed molecules: computed positions (Å); atoms in the order of the SMILES, hydrogens last

# O=[N+]([O-])c1ccc([C@@H](O)CCl)cc1

Bonds of each atom but hydrogen, with their lengths:
O1: N2 1.223
N2: O1 1.223, O3 1.221, C4 1.469
O3: N2 1.221
C4: N2 1.469, C5 1.386, C13 1.385
C5: C4 1.386, C6 1.387, H14 1.078
C6: C5 1.387, C7 1.394, H15 1.082
C7: C6 1.394, C8 1.508, C12 1.393
C8: C7 1.508, O9 1.408, C10 1.522, H16 1.095
O9: C8 1.408, H17 0.962
C10: C8 1.522, Cl11 1.787, H18 1.086, H19 1.086
Cl11: C10 1.787
C12: C7 1.393, C13 1.389, H20 1.079
C13: C4 1.385, C12 1.389, H21 1.079

atom x y z
O1 2.717 -2.245 2.690
N2 1.608 -2.507 2.247
O3 0.950 -3.491 2.548
C4 1.025 -1.568 1.280
C5 1.747 -0.438 0.930
C6 1.189 0.441 0.013
C7 -0.068 0.192 -0.537
C8 -0.670 1.194 -1.489
O9 -1.647 0.550 -2.272
C10 -1.279 2.330 -0.680
Cl11 -1.993 3.547 -1.777
C12 -0.769 -0.954 -0.169
C13 -0.223 -1.845 0.746
H14 2.720 -0.268 1.362
H15 1.742 1.322 -0.285
H16 0.123 1.605 -2.123
H17 -2.096 1.229 -2.785
H18 -2.078 1.958 -0.045
H19 -0.528 2.837 -0.082
H20 -1.733 -1.151 -0.612
H21 -0.743 -2.742 1.043

# Cc1ccc(-c2ccno2)cc1

Bonds of each atom but hydrogen, with their lengths:
C1: C2 1.501, H13 1.089, H14 1.091, H15 1.088
C2: C1 1.501, C3 1.396, C12 1.394
C3: C2 1.396, C4 1.386, H16 1.083
C4: C3 1.386, C5 1.395, H17 1.081
C5: C4 1.395, C6 1.458, C11 1.396
C6: C5 1.458, C7 1.363, O10 1.347
C7: C6 1.363, C8 1.415, H18 1.074
C8: C7 1.415, N9 1.308, H19 1.077
N9: C8 1.308, O10 1.393
O10: C6 1.347, N9 1.393
C11: C5 1.396, C12 1.388, H20 1.080
C12: C2 1.394, C11 1.388, H21 1.082

atom x y z
C1 1.759 1.192 3.047
C2 1.047 0.670 1.833
C3 0.231 1.505 1.068
C4 -0.407 1.036 -0.070
C5 -0.243 -0.289 -0.476
C6 -0.915 -0.779 -1.673
C7 -1.741 -0.197 -2.588
C8 -2.027 -1.246 -3.493
N9 -1.433 -2.364 -3.163
O10 -0.722 -2.071 -2.002
C11 0.568 -1.133 0.285
C12 1.200 -0.654 1.424
H13 1.197 2.000 3.514
H14 2.742 1.583 2.781
H15 1.904 0.406 3.785
H16 0.091 2.535 1.371
H17 -1.036 1.702 -0.644
H18 -2.090 0.818 -2.615
H19 -2.644 -1.230 -4.376
H20 0.696 -2.163 -0.015
H21 1.821 -1.322 2.006

# CS/C=C\C=C/S(C)(=O)=O

Bonds of each atom but hydrogen, with their lengths:
C1: S2 1.802, H11 1.086, H12 1.086, H13 1.087
S2: C1 1.802, C3 1.740
C3: S2 1.740, C4 1.348, H14 1.084
C4: C3 1.348, C5 1.446, H15 1.080
C5: C4 1.446, C6 1.345, H16 1.086
C6: C5 1.345, S7 1.757, H17 1.080
S7: C6 1.757, C8 1.767, O9 1.433, O10 1.435
C8: S7 1.767, H18 1.086, H19 1.086, H20 1.089
O9: S7 1.433
O10: S7 1.435

atom x y z
C1 -1.302 4.074 -0.708
S2 -0.920 2.708 0.404
C3 -0.391 1.529 -0.761
C4 -0.286 0.205 -0.533
C5 -0.697 -0.409 0.710
C6 -0.474 -1.672 1.114
S7 0.438 -2.874 0.214
C8 2.119 -2.423 0.520
O9 0.194 -4.136 0.848
O10 0.205 -2.717 -1.193
H11 -1.601 4.910 -0.082
H12 -2.119 3.813 -1.374
H13 -0.420 4.354 -1.279
H14 -0.094 1.932 -1.722
H15 0.104 -0.428 -1.317
H16 -1.254 0.224 1.394
H17 -0.836 -2.041 2.062
H18 2.316 -2.479 1.587
H19 2.290 -1.421 0.138
H20 2.726 -3.148 -0.020

# C/N=C(\C)Cc1ccccc1

Bonds of each atom but hydrogen, with their lengths:
C1: N2 1.456, H12 1.093, H13 1.092, H14 1.086
N2: C1 1.456, C3 1.274
C3: N2 1.274, C4 1.507, C5 1.507
C4: C3 1.507, H15 1.091, H16 1.087, H17 1.090
C5: C3 1.507, C6 1.510, H18 1.092, H19 1.088
C6: C5 1.510, C7 1.397, C11 1.392
C7: C6 1.397, C8 1.387, H20 1.082
C8: C7 1.387, C9 1.393, H21 1.081
C9: C8 1.393, C10 1.389, H22 1.081
C10: C9 1.389, C11 1.392, H23 1.081
C11: C6 1.392, C10 1.392, H24 1.083

atom x y z
C1 0.178 -0.813 3.460
N2 0.543 -1.271 2.127
C3 -0.271 -1.021 1.179
C4 -1.576 -0.284 1.338
C5 0.103 -1.459 -0.214
C6 0.318 -0.269 -1.118
C7 1.353 0.629 -0.844
C8 1.561 1.736 -1.654
C9 0.735 1.966 -2.752
C10 -0.299 1.081 -3.030
C11 -0.505 -0.028 -2.214
H12 -0.002 0.265 3.484
H13 -0.726 -1.309 3.818
H14 0.987 -1.041 4.147
H15 -2.207 -0.782 2.076
H16 -2.113 -0.225 0.395
H17 -1.401 0.732 1.693
H18 -0.693 -2.084 -0.625
H19 1.010 -2.056 -0.142
H20 1.992 0.450 0.011
H21 2.369 2.420 -1.433
H22 0.900 2.826 -3.385
H23 -0.945 1.252 -3.880
H24 -1.309 -0.718 -2.437